Bonds broken and formed, calculated (isolated molecules, 298.15 K, bond dissociation enthalpies in kcal/mol, ±0.5 kcal/mol)

CC(O)S(C)=O + C (methane) → CO (methanol) + CCS(C)=O: ΔH 11.5 kcal/mol
  broken: O-C in CC(O)S(C)=O 96.9, C-H in C (methane) 104.7
  formed: O-C in CO (methanol) 91.8, C-H in CCS(C)=O 98.3

OCCc1cccnc1 (3-(2-hydroxyethyl)pyridine) + N (ammonia) → Nc1ccc(CCO)cn1 + [H][H] (hydrogen): ΔH 5.6 kcal/mol
  broken: C-H in OCCc1cccnc1 (3-(2-hydroxyethyl)pyridine) 107.5, N-H in N (ammonia) 107.2
  formed: C-N in Nc1ccc(CCO)cn1 105.0, H-H in [H][H] (hydrogen) 104.1